# Vibrations (computed, isolated molecules, harmonic)

## O=S(=O)(N[C@]1(Cl)CCC[C@@H](Br)C1)C1CNNC1, C9H17BrClN3O2S

Harmonic vibrations (cm^-1): 27, 49, 57, 92, 97, 139, 142, 162, 171, 206, 221, 264, 287, 294, 314, 322, 326, 365, 393, 417, 442, 474, 478, 494, 521, 586, 627, 683, 723, 759, 780, 828, 850, 859, 881, 896, 900, 923, 925, 949, 974, 983, 998, 1044, 1048, 1083, 1090, 1096, 1117, 1123, 1136, 1173, 1178, 1215, 1231, 1233, 1250, 1270, 1291, 1304, 1312, 1319, 1338, 1342, 1366, 1373, 1378, 1384, 1388, 1399, 1442, 1467, 1480, 1492, 1496, 1498, 1508, 1511, 1534, 3040, 3047, 3050, 3053, 3071, 3075, 3080, 3095, 3104, 3108, 3128, 3138, 3140, 3152, 3500, 3538, 3581
Zero-point energy: 7.606 eV
Entropy at 298.15 K (vibrations below 60 cm^-1 counted as 60): 554.5 J/(mol K)
Rotational constants (GHz): 0.501, 0.186, 0.178

## O=S(=O)(N[C@]1(Cl)CCCS1)[C@]12CCCC[C@H]1CCS2, C12H20ClNO2S3

Harmonic vibrations (cm^-1): 39, 49, 63, 71, 88, 129, 133, 163, 171, 190, 198, 230, 245, 269, 277, 302, 316, 338, 350, 364, 380, 402, 423, 432, 486, 505, 510, 526, 548, 580, 610, 627, 646, 700, 720, 742, 775, 805, 830, 851, 861, 876, 897, 906, 927, 939, 942, 957, 1010, 1014, 1023, 1052, 1061, 1067, 1077, 1094, 1117, 1139, 1150, 1164, 1181, 1187, 1194, 1218, 1222, 1244, 1269, 1290, 1294, 1299, 1300, 1332, 1352, 1354, 1360, 1367, 1378, 1380, 1387, 1398, 1401, 1459, 1477, 1484, 1491, 1491, 1493, 1497, 1506, 1507, 1509, 3022, 3029, 3037, 3043, 3057, 3062, 3067, 3071, 3074, 3079, 3079, 3083, 3092, 3107, 3117, 3124, 3136, 3145, 3145, 3595
Zero-point energy: 8.731 eV
Entropy at 298.15 K (vibrations below 60 cm^-1 counted as 60): 583.9 J/(mol K)
Rotational constants (GHz): 0.549, 0.192, 0.187

## O=S(=O)(N[C@]1(Cl)CCCS1)[C@]12CCCC[C@@H]1CCS2, C12H20ClNO2S3

Harmonic vibrations (cm^-1): 27, 38, 63, 84, 102, 122, 132, 150, 183, 203, 217, 232, 247, 261, 274, 282, 323, 343, 346, 358, 404, 420, 431, 456, 482, 512, 514, 522, 549, 588, 600, 648, 697, 709, 719, 777, 796, 808, 828, 855, 864, 872, 881, 894, 916, 928, 953, 980, 996, 999, 1014, 1032, 1060, 1081, 1096, 1098, 1132, 1136, 1150, 1172, 1177, 1188, 1197, 1206, 1229, 1257, 1268, 1274, 1292, 1298, 1303, 1323, 1340, 1350, 1361, 1366, 1367, 1374, 1385, 1396, 1405, 1426, 1484, 1485, 1488, 1490, 1494, 1497, 1506, 1509, 1510, 2989, 3018, 3040, 3046, 3055, 3064, 3068, 3071, 3077, 3082, 3085, 3097, 3099, 3114, 3126, 3132, 3134, 3149, 3149, 3536
Zero-point energy: 8.736 eV
Entropy at 298.15 K (vibrations below 60 cm^-1 counted as 60): 580.0 J/(mol K)
Rotational constants (GHz): 0.477, 0.203, 0.193

## O=S(=O)(N[C@]1(Cl)CCCS1)[C@@]12CCCC[C@H]1CCS2, C12H20ClNO2S3

Harmonic vibrations (cm^-1): 36, 40, 56, 92, 109, 120, 134, 138, 188, 208, 218, 234, 250, 263, 271, 310, 317, 332, 352, 359, 394, 413, 427, 455, 498, 503, 521, 526, 552, 553, 592, 641, 672, 696, 702, 718, 787, 808, 830, 855, 865, 874, 890, 902, 916, 944, 954, 981, 999, 1013, 1033, 1052, 1082, 1096, 1097, 1099, 1132, 1144, 1148, 1152, 1174, 1178, 1199, 1214, 1229, 1258, 1266, 1274, 1291, 1300, 1304, 1322, 1346, 1350, 1365, 1367, 1372, 1374, 1384, 1395, 1404, 1438, 1482, 1485, 1488, 1491, 1494, 1496, 1507, 1509, 1511, 2990, 3016, 3037, 3045, 3046, 3056, 3063, 3067, 3068, 3082, 3083, 3096, 3096, 3113, 3119, 3129, 3130, 3132, 3148, 3545
Zero-point energy: 8.733 eV
Entropy at 298.15 K (vibrations below 60 cm^-1 counted as 60): 579.3 J/(mol K)
Rotational constants (GHz): 0.505, 0.208, 0.187

## O=S(=O)(N[C@]1(F)C[C@H]1Nc1c(CCO)noc1Cl)c1ccccc1, C14H15ClFN3O4S

Harmonic vibrations (cm^-1): 28, 40, 48, 61, 66, 80, 91, 120, 130, 133, 143, 159, 179, 188, 226, 240, 251, 275, 296, 322, 332, 369, 384, 407, 410, 430, 438, 464, 474, 485, 499, 505, 524, 573, 596, 603, 613, 620, 640, 684, 704, 726, 735, 750, 771, 809, 861, 870, 885, 893, 932, 952, 960, 974, 1005, 1010, 1015, 1027, 1038, 1044, 1048, 1055, 1059, 1105, 1110, 1119, 1132, 1179, 1196, 1203, 1203, 1206, 1232, 1251, 1266, 1284, 1320, 1329, 1343, 1353, 1366, 1378, 1398, 1430, 1444, 1465, 1472, 1481, 1492, 1519, 1520, 1534, 1561, 1631, 1635, 1682, 3020, 3043, 3080, 3113, 3148, 3188, 3196, 3200, 3206, 3209, 3214, 3251, 3558, 3570, 3802
Zero-point energy: 7.928 eV
Entropy at 298.15 K (vibrations below 60 cm^-1 counted as 60): 647.4 J/(mol K)
Rotational constants (GHz): 0.267, 0.215, 0.180

## O=S(=O)(N[C@]1(F)C[C@@H]1Nc1c(CCO)noc1Cl)c1ccccc1, C14H15ClFN3O4S

Harmonic vibrations (cm^-1): 12, 17, 22, 38, 42, 46, 78, 84, 106, 136, 159, 170, 179, 190, 218, 239, 261, 280, 314, 323, 324, 349, 405, 406, 410, 429, 442, 462, 490, 495, 506, 530, 567, 590, 607, 618, 621, 628, 676, 682, 700, 712, 729, 754, 768, 820, 862, 885, 893, 921, 937, 949, 950, 977, 997, 1013, 1016, 1017, 1032, 1045, 1046, 1062, 1078, 1097, 1101, 1106, 1118, 1178, 1186, 1197, 1206, 1210, 1219, 1224, 1247, 1272, 1327, 1336, 1347, 1364, 1384, 1406, 1411, 1439, 1442, 1447, 1475, 1483, 1496, 1511, 1516, 1526, 1555, 1633, 1637, 1693, 3026, 3032, 3073, 3113, 3153, 3182, 3190, 3200, 3206, 3214, 3218, 3256, 3548, 3553, 3792
Zero-point energy: 7.927 eV
Entropy at 298.15 K (vibrations below 60 cm^-1 counted as 60): 656.5 J/(mol K)
Rotational constants (GHz): 0.347, 0.122, 0.101